# Geometry, computed (gas phase, Å, at the energy minimum)

## CS[C@]12CCC[C@H]([C@@H](C)[C@@H]3CC[C@H]4CCCC[C@@H]4C3)[C@H]1COCC2, C22H38OS

62
C22H38OS
H 2.180 -5.311 -0.699
H -2.941 3.040 3.264
H -4.146 2.818 0.905
C 3.845 -1.899 -1.692
C 0.813 -0.652 0.407
H 4.500 -4.530 -1.055
C -2.244 2.554 -0.089
H -3.007 4.102 1.195
H -2.201 5.562 -0.108
H 2.402 0.246 -0.746
H -3.537 0.201 0.743
C -3.092 3.018 1.111
C 1.310 0.595 2.566
H 3.386 -3.026 -3.461
H 0.854 -0.109 3.264
C -3.067 2.585 -1.385
H -0.612 2.845 2.292
O -3.456 0.197 -1.317
H 1.722 -1.819 -1.926
C 2.441 -1.882 -1.097
H -0.982 1.599 3.474
H 1.251 -2.026 2.012
H 4.024 -0.971 -2.241
H -1.952 5.109 -1.813
C -2.803 0.101 -0.069
H 0.122 -0.644 -0.443
C -0.949 0.876 1.445
H 2.964 -0.711 0.617
H 2.883 -3.251 0.477
C 0.558 -1.954 1.168
H 1.310 1.576 3.036
H 1.626 -4.354 -2.064
H -0.655 5.887 -0.898
H 5.076 -3.111 -2.992
C 4.057 -3.105 -2.601
C 2.157 -3.185 -0.347
H -2.381 -0.902 -0.019
C -1.685 1.129 0.102
H 0.585 -4.088 0.816
H 2.349 0.300 2.425
S -0.761 3.622 -0.313
H 4.573 -1.928 -0.874
C 3.767 -4.406 -1.858
C 0.557 0.622 1.236
H -3.588 3.541 -1.473
C -1.235 1.970 2.480
H -0.451 -1.968 1.587
H -0.992 0.966 -0.728
H -4.583 1.453 -2.417
H -4.848 1.569 -0.673
H 0.943 1.465 0.651
C -2.704 2.363 2.442
C -4.082 1.457 -1.451
H -1.373 -0.045 1.866
H -2.390 2.491 -2.237
H 0.022 -3.138 -0.550
H -3.306 1.464 2.602
H 3.884 -5.259 -2.528
C 2.366 -4.391 -1.257
C 0.759 -3.163 0.260
C 2.221 -0.677 -0.188
C -1.484 5.185 -0.835

Rotational constants (GHz): 0.396, 0.110, 0.108

## C=C/C=C(\C=O)C(=O)c1ccc(N)cc1, C12H11NO2

26
C12H11NO2
C 1.568 0.108 -1.807
C 2.031 2.316 -0.948
H 2.743 4.104 -0.293
C -1.752 -1.068 0.630
O -1.352 -3.666 1.991
H 2.611 1.624 -2.900
H -3.062 -2.201 1.951
H 3.254 3.679 -1.828
C 1.384 1.971 0.242
H -4.820 -0.476 2.008
C -3.914 -0.336 1.437
C -0.710 -1.918 0.483
C 0.904 -0.236 -0.625
H 0.212 -3.874 0.742
H -3.803 0.593 0.893
C 0.381 -1.616 -0.490
C -2.958 -1.277 1.404
H 1.646 -0.634 -2.589
H 1.323 2.692 1.046
O 0.823 -2.528 -1.173
C -0.616 -3.258 1.118
C 0.824 0.713 0.397
N 2.533 3.593 -1.133
H -1.708 -0.130 0.084
H 0.344 0.461 1.332
C 2.114 1.365 -1.974

Rotational constants (GHz): 1.078, 0.327, 0.272

## C=C[C@H]1C[C@@](C=O)(C(C)=O)CCCN1C, C12H19NO2

34
C12H19NO2
C -1.597 2.517 1.988
H -0.700 3.035 1.649
H 0.467 0.829 1.600
H -1.320 1.930 2.863
H 0.628 -1.469 0.212
C -1.352 0.319 0.614
H -1.754 -1.438 -0.566
H -1.048 1.198 -1.910
C 0.148 0.629 0.578
C -1.889 -0.355 -0.648
C 2.813 -1.282 1.592
C -1.213 0.119 -1.930
H 0.331 1.530 -0.010
C 2.372 -0.380 0.720
C 1.056 -0.473 0.001
H -2.356 3.250 2.242
N 1.253 -0.283 -1.444
C 2.357 -1.097 -1.942
H -2.961 -0.170 -0.697
O -0.968 -0.781 2.742
H 2.195 -2.172 -1.766
H -1.890 -0.074 -2.763
H -2.666 -1.091 1.712
C -2.116 1.636 0.881
H 2.944 0.523 0.529
H 3.291 -0.815 -1.467
H 2.453 -0.938 -3.014
H 2.248 -2.181 1.802
H 3.740 -1.140 2.127
C -1.682 -0.591 1.789
O -3.090 1.941 0.232
C 0.080 -0.617 -2.248
H 0.352 -0.408 -3.283
H -0.126 -1.702 -2.188

Rotational constants (GHz): 0.843, 0.487, 0.374

## CC(=O)NC1CCN(C(C)C)CC1, C10H20N2O

33
C10H20N2O
C -0.573 -1.277 -0.068
H -1.305 1.988 0.763
H 1.408 -1.796 -0.732
H -1.237 1.293 -0.860
H -0.139 3.014 -1.863
H 0.905 0.421 -1.663
C 1.026 2.728 -0.040
H -0.276 -2.959 1.194
C 0.929 -1.048 -0.099
O -2.822 -2.819 -0.640
C 2.452 2.949 0.444
H 1.082 4.249 -1.571
C 1.239 0.350 -0.615
H 1.334 -1.145 0.913
H -2.338 -0.293 0.658
C -0.852 1.194 0.169
H 2.703 4.008 0.394
H 1.569 2.659 -2.144
H 2.560 2.609 1.472
N -0.870 -2.590 0.474
C -2.188 -4.601 0.823
H -1.473 -4.781 1.623
H 3.174 2.416 -0.176
H 2.316 0.512 -0.604
C -1.257 -0.164 0.718
C -2.008 -3.259 0.155
H 0.371 3.348 0.579
H -0.964 -1.270 -1.087
C 0.871 3.183 -1.491
H -3.199 -4.660 1.217
N 0.595 1.350 0.224
H -0.956 -0.230 1.766
H -2.078 -5.378 0.068

Rotational constants (GHz): 2.312, 0.327, 0.313